Reaction enthalpies from bond strengths, computed (gas phase, 298.15 K, bond dissociation enthalpies in kcal/mol, machine-learned potential, ±0.5 kcal/mol)

C=CCC(C#N)CBr + Br (hydrogen bromide) -> C=CCC(Br)C#N + CBr (bromomethane): ΔH 9.2 kcal/mol
  broken: C-C in C=CCC(C#N)CBr 81.4, Br-H in Br (hydrogen bromide) 87.2
  formed: C-Br in C=CCC(Br)C#N 58.8, C-H in CBr (bromomethane) 100.6